Conformers (computed, gas phase, atoms numbered as in the SMILES, hydrogens last, machine-learned potential, ±0.4 kJ/mol)

C#Cc1ccc2c(C(N)=O)c[nH]c2c1:

conformer	shape	energy above the lowest (kJ/mol)
1	C6-C7-C8-N9 -15°; C7-C8-N9-H18 -170°	0.0
2	C6-C7-C8-N9 168°; C7-C8-N9-H18 -171°	1.5

CC(C)c1cccc(C(C)(C)C)c1:

conformer	shape	energy above the lowest (kJ/mol)
1	C1-C2-C4-C5 -118°; C7-C8-C9-C10 -180°	0.0
2	C1-C2-C4-C5 -62°; C7-C8-C9-C10 0°	0.1

OB(O)[C@]1(/N=C/n2ccnc2)CNC[C@@H](C(F)F)C1:

conformer	shape	energy above the lowest (kJ/mol)
1	H20-O1-B2-O3 2°; O1-B2-O3-H21 -177°; O1-B2-C4-N5 -33°; B2-C4-N5-C6 -24°; N5-C6-N7-C8 1°; B2 on C4 axial; N5 on C4 equatorial; C16 on C15 equatorial; hydrogen bond O3-H···N13 1.86 Å	0.0
2	H20-O1-B2-O3 -176°; O1-B2-O3-H21 3°; O1-B2-C4-N5 149°; B2-C4-N5-C6 -21°; N5-C6-N7-C8 -179°; B2 on C4 axial; N5 on C4 equatorial; C16 on C15 equatorial; hydrogen bond O1-H···N13 1.87 Å	3.1
3	H20-O1-B2-O3 180°; O1-B2-O3-H21 -179°; O1-B2-C4-N5 -27°; B2-C4-N5-C6 -61°; N5-C6-N7-C8 -179°; B2 on C4 axial; N5 on C4 equatorial; C16 on C15 equatorial; hydrogen bond O3-H···N13 1.91 Å	13.1
4	H20-O1-B2-O3 2°; O1-B2-O3-H21 -2°; O1-B2-C4-N5 -101°; B2-C4-N5-C6 57°; N5-C6-N7-C8 179°; B2 on C4 axial; N5 on C4 equatorial; C16 on C15 equatorial	33.9
5	H20-O1-B2-O3 -1°; O1-B2-O3-H21 0°; O1-B2-C4-N5 -105°; B2-C4-N5-C6 170°; N5-C6-N7-C8 -1°; B2 on C4 axial; N5 on C4 equatorial; C16 on C15 equatorial	37.4

OB(O)[C@]1(/N=C\n2ccnc2)CNC[C@H](C(F)F)C1:

conformer	shape	energy above the lowest (kJ/mol)
1	H20-O1-B2-O3 178°; O1-B2-O3-H21 -2°; O1-B2-C4-N5 -18°; B2-C4-N5-C6 -87°; N5-C6-N7-C8 59°; B2 on C4 equatorial; N5 on C4 axial; C16 on C15 equatorial	0.0
2	H20-O1-B2-O3 0°; O1-B2-O3-H21 -2°; O1-B2-C4-N5 -171°; B2-C4-N5-C6 80°; N5-C6-N7-C8 122°; B2 on C4 equatorial; N5 on C4 axial; C16 on C15 equatorial	14.5
3	H20-O1-B2-O3 1°; O1-B2-O3-H21 -179°; O1-B2-C4-N5 -164°; B2-C4-N5-C6 65°; N5-C6-N7-C8 -4°	16.3
4	H20-O1-B2-O3 -5°; O1-B2-O3-H21 4°; O1-B2-C4-N5 -39°; B2-C4-N5-C6 -34°; N5-C6-N7-C8 136°	28.5

OCCCc1cccc([C@H]2CO2)c1:

conformer	shape	energy above the lowest (kJ/mol)
1	H14-O1-C2-C3 -179°; O1-C2-C3-C4 -59°; C2-C3-C4-C5 -60°; C3-C4-C5-C6 -81°; C8-C9-C10-C11 -47°	0.0
2	H14-O1-C2-C3 -179°; O1-C2-C3-C4 60°; C2-C3-C4-C5 60°; C3-C4-C5-C6 -103°; C8-C9-C10-C11 130°	0.6
3	H14-O1-C2-C3 -179°; O1-C2-C3-C4 -59°; C2-C3-C4-C5 -61°; C3-C4-C5-C6 -78°; C8-C9-C10-C11 132°	1.2
4	H14-O1-C2-C3 67°; O1-C2-C3-C4 58°; C2-C3-C4-C5 61°; C3-C4-C5-C6 82°; C8-C9-C10-C11 -50°	1.2
5	H14-O1-C2-C3 65°; O1-C2-C3-C4 58°; C2-C3-C4-C5 62°; C3-C4-C5-C6 -99°; C8-C9-C10-C11 130°	1.6

COC(=O)c1cc(Cl)cc(N)n1:

conformer	shape	energy above the lowest (kJ/mol)
1	C1-O2-C3-O4 0°; O2-C3-C5-C6 180°; C9-C10-N11-H18 -27°	0.0
2	C1-O2-C3-O4 0°; O2-C3-C5-C6 -2°; C9-C10-N11-H18 -165°	3.7
3	C1-O2-C3-O4 166°; O2-C3-C5-C6 141°; C9-C10-N11-H18 27°	31.8